Conformers (calculated, isolated molecules, atoms numbered as in the SMILES, hydrogens last, ±0.004 eV)

**N[C@@H]1SCCC[C@@H]1S(N)(=O)=O**

| conformer | shape | ΔE (eV) |
| --- | --- | --- |
| 1 | H12-N1-C2-S3 -58°; C6-C7-S8-N9 -54°; C7-S8-N9-H22 151°; N1 on C2 axial; S8 on C7 equatorial | 0.000 |
| 2 | H12-N1-C2-S3 177°; C6-C7-S8-N9 62°; C7-S8-N9-H22 115°; N1 on C2 axial; S8 on C7 equatorial; hydrogen bond N1-H···O11 2.27 Å | 0.011 |
| 3 | H12-N1-C2-S3 -133°; C6-C7-S8-N9 -47°; C7-S8-N9-H22 -47°; N1 on C2 axial; S8 on C7 equatorial; hydrogen bond N9-H···N1 2.28 Å | 0.041 |
| 4 | H12-N1-C2-S3 -38°; C6-C7-S8-N9 -163°; C7-S8-N9-H22 -142°; N1 on C2 axial; S8 on C7 equatorial | 0.060 |
| 5 | H12-N1-C2-S3 54°; C6-C7-S8-N9 64°; C7-S8-N9-H22 113°; N1 on C2 axial; S8 on C7 equatorial | 0.150 |

**O=S(=O)(N[C@@H]1C[C@@H]2COCN[C@@]23CCO[C@@H]3O1)[C@@H]1CN1**

| conformer | shape | ΔE (eV) |
| --- | --- | --- |
| 1 | O1-S2-N4-C5 -167°; S2-N4-C5-C6 -154°; O1-S2-C18-C19 -85°; N4 on C5 equatorial; C8 on C7 equatorial; N11 on C12 axial; C13 on C12 equatorial; O15 on C16 equatorial; C6 on C7 axial; C13 on C12 axial; C16 on C12 equatorial; hydrogen bond N20-H···O3 2.29 Å | 0.000 |
| 2 | O1-S2-N4-C5 -39°; S2-N4-C5-C6 80°; O1-S2-C18-C19 -92°; N4 on C5 equatorial; C8 on C7 equatorial; N11 on C12 axial; C13 on C12 equatorial; O15 on C16 equatorial; C6 on C7 axial; C13 on C12 axial; C16 on C12 equatorial | 0.013 |
| 3 | O1-S2-N4-C5 -19°; S2-N4-C5-C6 71°; O1-S2-C18-C19 28°; N4 on C5 equatorial; C8 on C7 equatorial; N11 on C12 axial; C13 on C12 equatorial; O15 on C16 equatorial; C6 on C7 axial; C13 on C12 axial; C16 on C12 equatorial; hydrogen bond N11-H···O1 2.29 Å | 0.096 |
| 4 | O1-S2-N4-C5 9°; S2-N4-C5-C6 -84°; O1-S2-C18-C19 146°; N4 on C5 equatorial; C8 on C7 equatorial; N11 on C12 axial; C13 on C12 equatorial; O15 on C16 equatorial; C6 on C7 axial; C13 on C12 axial; C16 on C12 equatorial | 0.208 |

**O=S(=O)(N[C@@H]1C[C@@H]2COCN[C@@]23CCO[C@H]3O1)[C@H]1CN1**

| conformer | shape | ΔE (eV) |
| --- | --- | --- |
| 1 | O1-S2-N4-C5 -179°; S2-N4-C5-C6 -155°; O1-S2-C18-C19 -42° | 0.000 |
| 2 | O1-S2-N4-C5 173°; S2-N4-C5-C6 -174°; O1-S2-C18-C19 -38° | 0.109 |
| 3 | O1-S2-N4-C5 -4°; S2-N4-C5-C6 -73°; O1-S2-C18-C19 -163° | 0.225 |
| 4 | O1-S2-N4-C5 179°; S2-N4-C5-C6 -159°; O1-S2-C18-C19 -42° | 0.301 |
| 5 | O1-S2-N4-C5 -9°; S2-N4-C5-C6 -67°; O1-S2-C18-C19 -43° | 0.308 |

**NS(=O)(=O)c1cc(Oc2ccc3n[nH]cc3c2)nnn1**

| conformer | shape | ΔE (eV) |
| --- | --- | --- |
| 1 | H21-N1-S2-O3 53°; N1-S2-C5-C6 -142°; C6-C7-O8-C9 179°; C7-O8-C9-C10 -78° | 0.000 |
| 2 | H21-N1-S2-O3 -148°; N1-S2-C5-C6 126°; C6-C7-O8-C9 -176°; C7-O8-C9-C10 76° | 0.056 |
| 3 | H21-N1-S2-O3 -148°; N1-S2-C5-C6 126°; C6-C7-O8-C9 176°; C7-O8-C9-C10 -74° | 0.057 |
| 4 | H21-N1-S2-O3 -146°; N1-S2-C5-C6 125°; C6-C7-O8-C9 176°; C7-O8-C9-C10 -70° | 0.058 |